## Geometry, calculated (gas phase, Å, at the energy minimum)

42
C15H19N7O
H -0.15 -0.64 -1.19
H 3.73 -2.88 2.50
C 0.20 -0.31 -0.22
N 0.23 1.27 -2.52
N -2.28 -1.10 0.81
H -1.44 0.28 2.16
H 1.09 -3.39 0.85
H 2.82 -3.36 4.71
C -3.54 -1.79 0.60
C 2.76 -2.48 2.80
H -0.19 2.53 -5.79
H 1.31 -2.36 4.30
C 1.37 -2.37 0.59
N 0.76 3.16 -1.16
N 1.40 2.11 2.03
H 1.86 -2.34 -0.38
H -0.16 4.04 -6.68
C 0.19 -1.38 0.83
O 0.41 5.40 -4.62
H -3.76 -2.51 1.40
C -1.19 -2.05 0.81
C 0.35 3.34 -3.47
H -1.26 -2.64 -0.11
C 0.67 3.91 -2.24
H 2.74 -0.88 1.40
H -3.19 0.34 2.01
C 0.24 4.20 -4.70
H -3.52 -2.32 -0.35
H -1.23 -2.74 1.66
H -2.42 -0.98 2.93
C 0.52 1.85 -1.35
C 2.06 -1.65 1.78
N -0.06 3.53 -5.82
N 0.14 2.04 -3.59
H -4.35 -1.06 0.56
C 0.59 0.97 -0.16
H 0.85 4.97 -2.15
C 2.27 -2.75 4.01
C -2.33 -0.33 2.04
C 1.04 1.61 1.05
H 0.74 -0.16 2.49
N 0.75 -1.11 2.17
SMILES: C=C[C@H]1C[C@@](/C=C(\C#N)c2ncc(C(N)=O)nn2)(CN(C)C)N1